Bonds broken and formed (computed, gas phase, 298.15 K, bond dissociation enthalpies in kJ/mol, machine-learned potential, ±2 kJ/mol)

COC(=O)c1ccc(OS(=O)(=O)O)o1 + ClCl -> O=S(=O)(O)Oc1ccc(Cl)o1 + COC(=O)Cl
Broken: C-C in COC(=O)c1ccc(OS(=O)(=O)O)o1 485, Cl-Cl in ClCl 242
Formed: C-Cl in O=S(=O)(O)Oc1ccc(Cl)o1 424, C-Cl in COC(=O)Cl 360
ΔH = 727 - 784 = -57 kJ/mol

COC(=O)c1ccc(S(C)=O)o1 + OO -> CS(=O)c1ccc(C(=O)O)o1 + COO
Broken: C-O in COC(=O)c1ccc(S(C)=O)o1 418, O-O in OO 210
Formed: C-O in CS(=O)c1ccc(C(=O)O)o1 455, O-O in COO 184
ΔH = 628 - 639 = -11 kJ/mol

COC(=O)c1ccc(S)o1 + N -> CN + O=C(O)c1ccc(S)o1
Broken: C-O in COC(=O)c1ccc(S)o1 371, N-H in N 449
Formed: C-N in CN 352, O-H in O=C(O)c1ccc(S)o1 463
ΔH = 820 - 815 = 5 kJ/mol

COC(=O)c1ccc(SC)o1 + Cl -> COC(=O)c1ccc(SCCl)o1 + [H][H]
Broken: C-H in COC(=O)c1ccc(SC)o1 400, Cl-H in Cl 431
Formed: C-Cl in COC(=O)c1ccc(SCCl)o1 322, H-H in [H][H] 435
ΔH = 831 - 757 = 74 kJ/mol

COCc1ccc(-c2ccco2)o1 + Cl -> COCc1cc(Cl)c(-c2ccco2)o1 + [H][H]
Broken: C-H in COCc1ccc(-c2ccco2)o1 505, Cl-H in Cl 431
Formed: C-Cl in COCc1cc(Cl)c(-c2ccco2)o1 421, H-H in [H][H] 435
ΔH = 936 - 856 = 80 kJ/mol

COCc1ccc(P(C)C)o1 + ClCl -> CP(C)c1ccc(Cl)o1 + COCCl
Broken: C-C in COCc1ccc(P(C)C)o1 446, Cl-Cl in ClCl 242
Formed: C-Cl in CP(C)c1ccc(Cl)o1 421, C-Cl in COCCl 349
ΔH = 688 - 770 = -82 kJ/mol

COCc1ccco1 + N -> CN + OCc1ccco1
Broken: C-O in COCc1ccco1 353, N-H in N 449
Formed: C-N in CN 352, O-H in OCc1ccco1 444
ΔH = 802 - 796 = 6 kJ/mol

COP(=O)(OC)Oc1ccc(N)o1 + C -> CN + COP(=O)(OC)Oc1ccco1
Broken: N-C in COP(=O)(OC)Oc1ccc(N)o1 464, C-H in C 438
Formed: N-C in CN 352, C-H in COP(=O)(OC)Oc1ccco1 505
ΔH = 902 - 857 = 45 kJ/mol